**Calculated geometry (isolated molecules, Å, at the energy minimum)**

27
C8H16N2O
H -0.1536 1.7883 -1.5600
H -2.9601 -2.5917 0.4975
C -1.5593 -0.9818 0.1478
H 3.6034 2.9148 0.7521
H 0.5746 -1.4924 -0.0198
C 2.6755 1.1420 -0.1011
H -1.9165 0.5933 1.6506
H -0.1824 -1.9901 1.4869
N -0.5549 1.3528 0.4208
H -0.5327 -2.8718 -0.0009
H 1.5439 2.8358 -0.0840
H 4.3475 1.3585 1.1854
C 0.3230 1.2589 -0.7344
C -1.3248 0.3974 0.7550
O 2.7141 -0.0671 -0.2502
H 0.5674 0.2492 -1.0473
H -2.6895 -0.2137 -1.5421
H -2.2003 -1.9019 -1.6872
H -3.6693 -0.9846 0.6796
H -2.6108 -1.6318 1.9372
C -0.3450 -1.8802 0.4143
H 4.5773 2.0258 -0.4278
C -1.8780 -0.9163 -1.3487
H -1.0239 -0.6253 -1.9546
C -2.7738 -1.5812 0.8602
C 3.8676 1.9230 0.3915
N 1.5807 1.8901 -0.4209
SMILES: CC(=O)NC/N=C\C(C)(C)C